Calculated reaction enthalpies from bond strengths (gas phase, 298.15 K, bond dissociation enthalpies in kJ/mol, ±1.9 kJ/mol)

CN=CN + hydrogen peroxide, OO -> NC=NO + methanol, CO; broken N-C in CN=CN 331.7, O-O in hydrogen peroxide, OO 209.5; formed N-O in NC=NO 276.2, C-O in methanol, CO 384.1; ΔH 541.2 - 660.3 = -119.1 kJ/mol

OCc1ccnnn1 + ammonia, N -> Nc1ccnnn1 + methanol, CO; broken C-C in OCc1ccnnn1 407.3, N-H in ammonia, N 448.6; formed C-N in Nc1ccnnn1 450.0, C-H in methanol, CO 401.6; ΔH 855.9 - 851.6 = 4.3 kJ/mol